Enthalpies of homolysis, calculated (isolated molecules, 298.15 K, ±0.5 kcal/mol)

C=CCC(C=O)CSC:

bond: radicals formed | enthalpy of homolysis (kcal/mol)
- C-H: [CH]=CCC(C=O)CSC + [H] | 111.0
- C-H: C=[C]CC(C=O)CSC + [H] | 107.9
- C-C: [CH]=C + [CH2]C(C=O)CSC | 100.4
- C-H: [CH2]SCC(C=O)CC=C + [H] | 93.4
- C-H: C=CCC([CH]SC)C=O + [H] | 91.2
- C-H: C=CCC([C]=O)CSC + [H] | 89.2
- C-H: C=C[CH]C(C=O)CSC + [H] | 86.5
- C-H: C=CC[C](C=O)CSC + [H] | 84.4
- C-C: C=CC[CH]CSC + [CH]=O | 80.2
- C-S: C=CCC(C=O)C[S] + [CH3] | 72.7
- C-S: [CH2]C(C=O)CC=C + C[S] | 72.5
- C-C: C=CC[CH]C=O + [CH2]SC | 71.4
- C-C: [CH2]C=C + CSC[CH]C=O | 64.4

CN(C)CC(O)CF:

- C-F: [CH2]C(O)CN(C)C + [F] | 112.9
- O-H: CN(C)CC([O])CF + [H] | 106.8
- C-H: CN(C)CC(O)[CH]F + [H] | 100.8
- C-O: CN(C)C[CH]CF + [OH] | 97.7
- C-H: [CH2]N(C)CC(O)CF + [H] | 93.7
- C-H: CN(C)C[C](O)CF + [H] | 93.4
- C-H: CN(C)[CH]C(O)CF + [H] | 93.4
- C-C: CN(C)C[CH]O + [CH2]F | 86.8
- C-N: C[N]C + [CH2]C(O)CF | 81.0
- C-C: [CH2]N(C)C + O[CH]CF | 79.5
- C-N: [CH3] + C[N]CC(O)CF | 78.8

COC(=O)c1coc(C)n1:

- C-H: COC(=O)c1[c]oc(C)n1 + [H] | 122.2
- C-C: COC(=O)c1co[c]n1 + [CH3] | 114.5
- C-C: CO[C]=O + Cc1n[c]co1 | 112.2
- C-O: C[O] + Cc1nc([C]=O)co1 | 100.3
- C-H: [CH2]OC(=O)c1coc(C)n1 + [H] | 99.2
- C-H: [CH2]c1nc(C(=O)OC)co1 + [H] | 91.2
- C-O: [CH3] + Cc1nc(C([O])=O)co1 | 88.4

Fc1cccc(C=CCC2CC2)c1:

- C-F: [F] + [c]1cccc(C=CCC2CC2)c1 | 126.6
- C-C: Fc1c[c]ccc1 + [CH]=CCC1CC1 | 117.1
- C-H: Fc1[c]ccc(C=CCC2CC2)c1 + [H] | 115.5
- C-H: Fc1[c]c(C=CCC2CC2)ccc1 + [H] | 114.6
- C-H: Fc1cc[c]c(C=CCC2CC2)c1 + [H] | 113.1
- C-H: Fc1c[c]cc(C=CCC2CC2)c1 + [H] | 112.9
- C-H: Fc1cccc(C=CCC2[CH]C2)c1 + [H] | 108.8
- C-H: Fc1cccc(C=[C]CC2CC2)c1 + [H] | 107.9
- C-H: Fc1cccc(C=CC[C]2CC2)c1 + [H] | 106.8
- C-H: Fc1cccc([C]=CCC2CC2)c1 + [H] | 103.4
- C-C: [CH]=Cc1cccc(F)c1 + [CH2]C1CC1 | 98.5
- C-C: [CH2]C=Cc1cccc(F)c1 + [CH]1CC1 | 79.6
- C-H: Fc1cccc(C=C[CH]C2CC2)c1 + [H] | 78.5

C1CCCC(CCCC2CCNC2)CCC1:

- C-H: [CH](CCC1CCNC1)C1CCCCCCC1 + [H] | 99.0
- C-H: [CH](CCC1CCCCCCC1)C1CCNC1 + [H] | 98.3
- C-H: [CH](CC1CCCCCCC1)CC1CCNC1 + [H] | 98.2
- C-H: [CH]1CNCC1CCCC1CCCCCCC1 + [H] | 97.5
- C-H: [CH]1CCCC(CCCC2CCNC2)CCC1 + [H] | 96.2
- C-H: C1CCCC(CCC[C]2CCNC2)CCC1 + [H] | 95.9
- C-H: [CH]1CCCCCC(CCCC2CCNC2)C1 + [H] | 94.7
- C-H: [CH]1CCCCCCC1CCCC1CCNC1 + [H] | 94.3
- C-H: [CH]1CCCCC(CCCC2CCNC2)CC1 + [H] | 93.9
- C-H: C1CCC[C](CCCC2CCNC2)CCC1 + [H] | 93.1
- C-H: [CH]1CC(CCCC2CCCCCCC2)CN1 + [H] | 92.1
- N-H: C1CCCC(CCCC2CC[N]C2)CCC1 + [H] | 91.7
- C-H: [CH]1NCCC1CCCC1CCCCCCC1 + [H] | 90.3
- C-C: [CH2]CC1CCCCCCC1 + [CH2]C1CCNC1 | 88.5
- C-C: [CH2]C1CCCCCCC1 + [CH2]CC1CCNC1 | 88.2
- C-C: [CH2]CCC1CCCCCCC1 + [CH]1CCNC1 | 86.1
- C-C: [CH]1CCCCCCC1 + [CH2]CCC1CCNC1 | 84.3

CSCC(=O)Nc1cccc(OC(C)=O)c1:

- C-H: CSCC(=O)Nc1cc[c]c(OC(C)=O)c1 + [H] | 114.4
- C-H: CSCC(=O)Nc1[c]ccc(OC(C)=O)c1 + [H] | 113.9
- C-H: CSCC(=O)Nc1[c]c(OC(C)=O)ccc1 + [H] | 113.8
- C-H: CSCC(=O)Nc1c[c]cc(OC(C)=O)c1 + [H] | 113.1
- C-N: CSCC([NH])=O + CC(=O)Oc1c[c]ccc1 | 112.4
- C-O: CSCC(=O)Nc1c[c]ccc1 + CC([O])=O | 100.0
- C-H: [CH2]C(=O)Oc1cccc(NC(=O)CSC)c1 + [H] | 98.6
- N-H: CSCC(=O)[N]c1cccc(OC(C)=O)c1 + [H] | 98.3
- C-H: [CH2]SCC(=O)Nc1cccc(OC(C)=O)c1 + [H] | 95.1
- C-C: CSCC(=O)Nc1cccc(O[C]=O)c1 + [CH3] | 93.0
- C-H: CS[CH]C(=O)Nc1cccc(OC(C)=O)c1 + [H] | 89.5
- C-N: CSC[C]=O + CC(=O)Oc1cccc([NH])c1 | 86.1
- C-C: [CH2]SC + CC(=O)Oc1cccc(N[C]=O)c1 | 81.9
- C-O: CSCC(=O)Nc1cccc([O])c1 + C[C]=O | 76.3
- C-S: [CH3] + CC(=O)Oc1cccc(NC(=O)C[S])c1 | 74.9
- C-S: C[S] + [CH2]C(=O)Nc1cccc(OC(C)=O)c1 | 71.1

C#Cc1cc(N)c(CC)o1:

- C-C: [C]#C + CCc1o[c]cc1N | 146.5
- C-H: C#Cc1[c]c(N)c(CC)o1 + [H] | 120.3
- C-H: [C]#Cc1cc(N)c(CC)o1 + [H] | 120.3
- C-C: C#Cc1cc(N)[c]o1 + [CH2]C | 112.3
- C-N: C#Cc1c[c]c(CC)o1 + [NH2] | 106.7
- C-H: C#Cc1cc(N)c(C[CH2])o1 + [H] | 102.1
- N-H: C#Cc1cc([NH])c(CC)o1 + [H] | 85.4
- C-H: C#Cc1cc(N)c([CH]C)o1 + [H] | 79.9
- C-C: C#Cc1cc(N)c([CH2])o1 + [CH3] | 69.8

CC(S)CCCN:

- C-H: [CH2]C(S)CCCN + [H] | 101.1
- N-H: CC(S)CCC[NH] + [H] | 99.2
- C-H: CC(S)C[CH]CN + [H] | 98.7
- C-H: CC(S)[CH]CCN + [H] | 97.7
- C-H: C[C](S)CCCN + [H] | 92.8
- C-H: CC(S)CC[CH]N + [H] | 91.0
- C-C: [CH2]C(C)S + [CH2]CN | 88.4
- S-H: CC([S])CCCN + [H] | 87.4
- C-N: [CH2]CCC(C)S + [NH2] | 85.3
- C-C: [CH3] + NCCC[CH]S | 84.0
- C-C: C[CH]S + [CH2]CCN | 83.2
- C-C: [CH2]CC(C)S + [CH2]N | 81.9
- C-S: C[CH]CCCN + [SH] | 74.2